**Proton affinity by substituent (computed, gas phase, 298.15 K, ±2 kJ/mol)**

substituent: molecule; product; proton affinity (kJ/mol)
nitro: C#Cc1cccc(NC[N+](=O)[O-])c1; C#Cc1cccc([NH2+]C[N+](=O)[O-])c1; 837.0
cyano: C#Cc1cccc(NCC#N)c1; C#Cc1cccc([NH2+]CC#N)c1; 851.6
fluoro: C#Cc1cccc(NCF)c1; C#Cc1cccc([NH2+]CF)c1; 857.6
bromo: C#Cc1cccc(NCBr)c1; C#Cc1cccc([NH2+]CBr)c1; 862.1
chloro: C#Cc1cccc(NCCl)c1; C#Cc1cccc([NH2+]CCl)c1; 863.9
trifluoromethyl: C#Cc1cccc(NCC(F)(F)F)c1; C#Cc1cccc([NH2+]CC(F)(F)F)c1; 868.9
methylsulfonyl: C#Cc1cccc(NCS(C)(=O)=O)c1; C#Cc1cccc([NH2+]CS(C)(=O)=O)c1; 873.3
mercapto: C#Cc1cccc(NCS)c1; C#Cc1cccc([NH2+]CS)c1; 891.5
hydroxy: C#Cc1cccc(NCO)c1; C#Cc1cccc([NH2+]CO)c1; 894.0
formyl: C#Cc1cccc(NCC=O)c1; C#Cc1cccc([NH2+]CC=O)c1; 894.5
carboxy: C#Cc1cccc(NCC(=O)O)c1; C#Cc1cccc([NH2+]CC(=O)O)c1; 897.6
acetoxy: C#Cc1cccc(NCOC(C)=O)c1; C#Cc1cccc([NH2+]COC(C)=O)c1; 897.7
methoxy: C#Cc1cccc(NCOC)c1; C#Cc1cccc([NH2+]COC)c1; 901.1
ethynyl: C#CCNc1cccc(C#C)c1; C#CC[NH2+]c1cccc(C#C)c1; 901.8
H: C#Cc1cccc(NC)c1; C#Cc1cccc([NH2+]C)c1; 904.6
methylthio: C#Cc1cccc(NCSC)c1; C#Cc1cccc([NH2+]CSC)c1; 906.9
methoxycarbonyl: C#Cc1cccc(NCC(=O)OC)c1; C#Cc1cccc([NH2+]CC(=O)OC)c1; 910.5
acetyl: C#Cc1cccc(NCC(C)=O)c1; C#Cc1cccc([NH2+]CC(C)=O)c1; 912.4
vinyl: C#Cc1cccc(NCC=C)c1; C#Cc1cccc([NH2+]CC=C)c1; 915.0
methyl: C#Cc1cccc(NCC)c1; C#Cc1cccc([NH2+]CC)c1; 916.7
carbamoyl: C#Cc1cccc(NCC(N)=O)c1; C#Cc1cccc([NH2+]CC(N)=O)c1; 918.5
ethyl: C#Cc1cccc(NCCC)c1; C#Cc1cccc([NH2+]CCC)c1; 921.2
amino: C#Cc1cccc(NCN)c1; C#Cc1cccc([NH2+]CN)c1; 923.0
isopropyl: C#Cc1cccc(NCC(C)C)c1; C#Cc1cccc([NH2+]CC(C)C)c1; 924.2
dimethylamino: C#Cc1cccc(NCN(C)C)c1; C#Cc1cccc([NH2+]CN(C)C)c1; 924.8
cyclopropyl: C#Cc1cccc(NCC2CC2)c1; C#Cc1cccc([NH2+]CC2CC2)c1; 925.5
phenyl: C#Cc1cccc(NCc2ccccc2)c1; C#Cc1cccc([NH2+]Cc2ccccc2)c1; 926.8
acetamido: C#Cc1cccc(NCNC(C)=O)c1; C#Cc1cccc([NH2+]CNC(C)=O)c1; 930.0
hydroxymethyl: C#Cc1cccc(NCCO)c1; C#Cc1cccc([NH2+]CCO)c1; 930.4
tert-butyl: C#Cc1cccc(NCC(C)(C)C)c1; C#Cc1cccc([NH2+]CC(C)(C)C)c1; 930.7
benzyl: C#Cc1cccc(NCCc2ccccc2)c1; C#Cc1cccc([NH2+]CCc2ccccc2)c1; 933.4
aminomethyl: C#Cc1cccc(NCCN)c1; C#Cc1cccc([NH2+]CCN)c1; 944.1